Computed bond strengths (gas phase, 298.15 K, some bonds left out, ±0.6 kcal/mol)

CC(=O)OC1CN(CN)CCO1

| bond | radicals formed | bond dissociation enthalpy (kcal/mol) |
| --- | --- | --- |
| C-N | CC(=O)OC1C[N]CCO1 + [CH2]N | 76.7 |
| C-N | [CH2]N1CCOC(OC(C)=O)C1 + [NH2] | 81.2 |
| C-O | CC([O])=O + NCN1C[CH]OCC1 | 90.5 |
| C-H | CC(=O)OC1[CH]N(CN)CCO1 + [H] | 90.5 |
| C-H | CC(=O)OC1CN([CH]N)CCO1 + [H] | 92.1 |
| C-C | [CH3] + NCN1CCOC(O[C]=O)C1 | 93.3 |
| C-H | CC(=O)OC1CN(CN)[CH]CO1 + [H] | 93.5 |
| C-O | C[C]=O + NCN1CCOC([O])C1 | 95.5 |
| C-H | CC(=O)OC1CN(CN)C[CH]O1 + [H] | 97.7 |
| C-H | CC(=O)O[C]1CN(CN)CCO1 + [H] | 98.5 |
| C-H | [CH2]C(=O)OC1CN(CN)CCO1 + [H] | 98.6 |
| N-H | CC(=O)OC1CN(C[NH])CCO1 + [H] | 101.0 |

CC(=O)OC1CN(Cc2ccccc2)CCO1

| bond | radicals formed | bond dissociation enthalpy (kcal/mol) |
| --- | --- | --- |
| C-N | CC(=O)OC1C[N]CCO1 + [CH2]c1ccccc1 | 69.6 |
| C-H | CC(=O)OC1CN([CH]c2ccccc2)CCO1 + [H] | 84.1 |
| C-O | CC([O])=O + [CH]1CN(Cc2ccccc2)CCO1 | 90.6 |
| C-H | CC(=O)OC1CN(Cc2ccccc2)[CH]CO1 + [H] | 94.6 |
| C-C | [CH3] + O=[C]OC1CN(Cc2ccccc2)CCO1 | 94.8 |
| C-C | [CH2]N1CCOC(OC(C)=O)C1 + [c]1ccccc1 | 96.0 |
| C-O | C[C]=O + [O]C1CN(Cc2ccccc2)CCO1 | 97.3 |
| C-H | CC(=O)OC1CN(Cc2ccccc2)C[CH]O1 + [H] | 97.7 |
| C-H | CC(=O)O[C]1CN(Cc2ccccc2)CCO1 + [H] | 98.5 |
| C-H | [CH2]C(=O)OC1CN(Cc2ccccc2)CCO1 + [H] | 98.6 |
| C-H | CC(=O)OC1CN(Cc2c[c]ccc2)CCO1 + [H] | 111.9 |
| C-H | CC(=O)OC1CN(Cc2cc[c]cc2)CCO1 + [H] | 112.3 |
| C-H | CC(=O)OC1CN(Cc2[c]cccc2)CCO1 + [H] | 112.7 |

CC(=O)OC1CN(Cl)CCO1

| bond | radicals formed | bond dissociation enthalpy (kcal/mol) |
| --- | --- | --- |
| Cl-N | CC(=O)OC1C[N]CCO1 + [Cl] | 56.3 |
| C-O | CC([O])=O + ClN1C[CH]OCC1 | 88.5 |
| C-C | [CH3] + O=[C]OC1CN(Cl)CCO1 | 92.1 |
| C-O | C[C]=O + [O]C1CN(Cl)CCO1 | 94.3 |
| C-H | [CH2]C(=O)OC1CN(Cl)CCO1 + [H] | 96.8 |
| C-H | CC(=O)O[C]1CN(Cl)CCO1 + [H] | 97.4 |
| C-H | CC(=O)OC1CN(Cl)C[CH]O1 + [H] | 97.5 |

CC(=O)OC1CN(N)CCO1

| bond | radicals formed | bond dissociation enthalpy (kcal/mol) |
| --- | --- | --- |
| N-N | CC(=O)OC1C[N]CCO1 + [NH2] | 63.7 |
| N-H | CC(=O)OC1CN([NH])CCO1 + [H] | 81.5 |
| C-O | CC([O])=O + NN1C[CH]OCC1 | 90.1 |
| C-H | CC(=O)OC1[CH]N(N)CCO1 + [H] | 91.8 |
| C-C | [CH3] + NN1CCOC(O[C]=O)C1 | 93.0 |
| C-H | CC(=O)OC1CN(N)[CH]CO1 + [H] | 94.1 |
| C-O | C[C]=O + NN1CCOC([O])C1 | 96.1 |
| C-H | CC(=O)OC1CN(N)C[CH]O1 + [H] | 97.6 |
| C-H | [CH2]C(=O)OC1CN(N)CCO1 + [H] | 98.6 |
| C-H | CC(=O)O[C]1CN(N)CCO1 + [H] | 98.6 |

CC(=O)OC1CN(OC(C)=O)CCO1

| bond | radicals formed | bond dissociation enthalpy (kcal/mol) |
| --- | --- | --- |
| N-O | CC(=O)OC1C[N]CCO1 + CC([O])=O | 53.7 |
| C-O | CC(=O)OC1CN([O])CCO1 + C[C]=O | 66.5 |
| C-O | CC([O])=O + CC(=O)ON1C[CH]OCC1 | 90.0 |
| C-C | CC(=O)OC1CN(O[C]=O)CCO1 + [CH3] | 92.1 |
| C-C | [CH3] + CC(=O)ON1CCOC(O[C]=O)C1 | 93.6 |
| C-O | C[C]=O + CC(=O)ON1CCOC([O])C1 | 95.7 |
| C-H | CC(=O)OC1[CH]N(OC(C)=O)CCO1 + [H] | 97.2 |
| C-H | CC(=O)OC1CN(OC(C)=O)[CH]CO1 + [H] | 97.4 |
| C-H | CC(=O)OC1CN(OC(C)=O)C[CH]O1 + [H] | 98.1 |
| C-H | [CH2]C(=O)ON1CCOC(OC(C)=O)C1 + [H] | 98.5 |
| C-H | [CH2]C(=O)OC1CN(OC(C)=O)CCO1 + [H] | 98.6 |
| C-H | CC(=O)O[C]1CN(OC(C)=O)CCO1 + [H] | 98.9 |

CC(=O)OC1CN(S(C)(=O)=O)CCO1

| bond | radicals formed | bond dissociation enthalpy (kcal/mol) |
| --- | --- | --- |
| N-S | CC(=O)OC1C[N]CCO1 + C[S](=O)=O | 71.0 |
| C-S | CC(=O)OC1CN([S](=O)=O)CCO1 + [CH3] | 72.0 |
| C-O | CC([O])=O + CS(=O)(=O)N1C[CH]OCC1 | 90.4 |
| C-C | [CH3] + CS(=O)(=O)N1CCOC(O[C]=O)C1 | 94.3 |
| C-H | CC(=O)OC1[CH]N(S(C)(=O)=O)CCO1 + [H] | 95.2 |
| C-H | CC(=O)OC1CN(S(C)(=O)=O)[CH]CO1 + [H] | 95.4 |
| C-O | C[C]=O + CS(=O)(=O)N1CCOC([O])C1 | 96.6 |
| C-H | CC(=O)OC1CN(S(C)(=O)=O)C[CH]O1 + [H] | 97.6 |
| C-H | [CH2]C(=O)OC1CN(S(C)(=O)=O)CCO1 + [H] | 97.9 |
| C-H | CC(=O)O[C]1CN(S(C)(=O)=O)CCO1 + [H] | 99.1 |
| C-H | [CH2]S(=O)(=O)N1CCOC(OC(C)=O)C1 + [H] | 102.0 |

CC(=O)OC1CN(S)CCO1

| bond | radicals formed | bond dissociation enthalpy (kcal/mol) |
| --- | --- | --- |
| N-S | CC(=O)OC1C[N]CCO1 + [SH] | 62.3 |
| S-H | CC(=O)OC1CN([S])CCO1 + [H] | 70.0 |
| C-O | CC([O])=O + SN1C[CH]OCC1 | 90.3 |
| C-H | CC(=O)OC1CN(S)[CH]CO1 + [H] | 94.4 |
| C-C | [CH3] + O=[C]OC1CN(S)CCO1 | 95.2 |
| C-H | CC(=O)OC1[CH]N(S)CCO1 + [H] | 95.7 |
| C-O | C[C]=O + [O]C1CN(S)CCO1 | 96.5 |
| C-H | CC(=O)OC1CN(S)C[CH]O1 + [H] | 97.9 |
| C-H | [CH2]C(=O)OC1CN(S)CCO1 + [H] | 98.2 |
| C-H | CC(=O)O[C]1CN(S)CCO1 + [H] | 98.8 |

CC(=O)OC1CN([N+](=O)[O-])CCO1

| bond | radicals formed | bond dissociation enthalpy (kcal/mol) |
| --- | --- | --- |
| N-N | CC(=O)OC1C[N]CCO1 + O=[N+][O-] | 46.7 |
| C-O | CC([O])=O + O=[N+]([O-])N1C[CH]OCC1 | 89.9 |
| C-H | CC(=O)OC1[CH]N([N+](=O)[O-])CCO1 + [H] | 93.2 |
| C-H | CC(=O)OC1CN([N+](=O)[O-])[CH]CO1 + [H] | 94.0 |
| C-C | [CH3] + O=[C]OC1CN([N+](=O)[O-])CCO1 | 95.0 |
| C-O | C[C]=O + [O]C1CN([N+](=O)[O-])CCO1 | 97.3 |
| C-H | CC(=O)OC1CN([N+](=O)[O-])C[CH]O1 + [H] | 98.3 |
| C-H | [CH2]C(=O)OC1CN([N+](=O)[O-])CCO1 + [H] | 98.7 |
| C-H | CC(=O)O[C]1CN([N+](=O)[O-])CCO1 + [H] | 98.8 |